Enthalpies of homolysis (computed, gas phase, 298.15 K, ±0.019 eV):

Cc1cc(O)[nH]n1

bond,radicals formed,enthalpy of homolysis (eV)
C-H,Cc1[c]c(O)[nH]n1 + [H],5.229
C-O,Cc1c[c][nH]n1 + [OH],5.008
C-C,[CH3] + Oc1c[c]n[nH]1,4.724
N-H,CC1=N[N]C(O)=C1 + [H],4.037
C-H,[CH2]c1cc(O)[nH]n1 + [H],3.980
O-H,Cc1cc([O])[nH]n1 + [H],3.281

Cc1ccn[nH]1

bond,radicals formed,enthalpy of homolysis (eV)
C-H,Cc1[c]cn[nH]1 + [H],5.222
C-H,Cc1c[c]n[nH]1 + [H],5.075
C-C,[CH3] + [c]1ccn[nH]1,4.822
N-H,CC1=CC=N[N]1 + [H],4.558
C-H,[CH2]c1ccn[nH]1 + [H],3.890